Bond dissociation enthalpy by substituent (calculated, isolated molecules, 298.15 K, ±2 kJ/mol):

substituent	molecule	product	bond dissociation enthalpy (kJ/mol)
acetamido	CC(=O)NC1CCN(C(C)=O)CC1	CC(=O)NC1C[CH]N(C(C)=O)CC1 + [H]	382
dimethylamino	CC(=O)N1CCC(N(C)C)CC1	CC(=O)N1[CH]CC(N(C)C)CC1 + [H]	385
isopropyl	CC(=O)N1CCC(C(C)C)CC1	CC(=O)N1[CH]CC(C(C)C)CC1 + [H]	385
carbamoyl	CC(=O)N1CCC(C(N)=O)CC1	CC(=O)N1[CH]CC(C(N)=O)CC1 + [H]	385
tert-butyl	CC(=O)N1CCC(C(C)(C)C)CC1	CC(=O)N1[CH]CC(C(C)(C)C)CC1 + [H]	385
methylthio	CSC1CCN(C(C)=O)CC1	CSC1C[CH]N(C(C)=O)CC1 + [H]	386
methoxy	COC1CCN(C(C)=O)CC1	COC1C[CH]N(C(C)=O)CC1 + [H]	386
methyl	CC(=O)N1CCC(C)CC1	CC(=O)N1[CH]CC(C)CC1 + [H]	386
phenyl	CC(=O)N1CCC(c2ccccc2)CC1	CC(=O)N1[CH]CC(c2ccccc2)CC1 + [H]	386
carboxy	CC(=O)N1CCC(C(=O)O)CC1	CC(=O)N1[CH]CC(C(=O)O)CC1 + [H]	387
formyl	CC(=O)N1CCC(C=O)CC1	CC(=O)N1[CH]CC(C=O)CC1 + [H]	387
methoxycarbonyl	COC(=O)C1CCN(C(C)=O)CC1	COC(=O)C1C[CH]N(C(C)=O)CC1 + [H]	387
acetoxy	CC(=O)OC1CCN(C(C)=O)CC1	CC(=O)OC1C[CH]N(C(C)=O)CC1 + [H]	387
methylsulfonyl	CC(=O)N1CCC(S(C)(=O)=O)CC1	CC(=O)N1[CH]CC(S(C)(=O)=O)CC1 + [H]	387
bromo	CC(=O)N1CCC(Br)CC1	CC(=O)N1[CH]CC(Br)CC1 + [H]	387
hydroxy	CC(=O)N1CCC(O)CC1	CC(=O)N1[CH]CC(O)CC1 + [H]	388
hydroxymethyl	CC(=O)N1CCC(CO)CC1	CC(=O)N1[CH]CC(CO)CC1 + [H]	388
acetyl	CC(=O)C1CCN(C(C)=O)CC1	CC(=O)C1C[CH]N(C(C)=O)CC1 + [H]	388
cyano	CC(=O)N1CCC(C#N)CC1	CC(=O)N1[CH]CC(C#N)CC1 + [H]	388
mercapto	CC(=O)N1CCC(S)CC1	CC(=O)N1[CH]CC(S)CC1 + [H]	388
vinyl	C=CC1CCN(C(C)=O)CC1	C=CC1C[CH]N(C(C)=O)CC1 + [H]	388
amino	CC(=O)N1CCC(N)CC1	CC(=O)N1[CH]CC(N)CC1 + [H]	390
benzyl	CC(=O)N1CCC(Cc2ccccc2)CC1	CC(=O)N1[CH]CC(Cc2ccccc2)CC1 + [H]	391
ethyl	CCC1CCN(C(C)=O)CC1	CCC1C[CH]N(C(C)=O)CC1 + [H]	391
H	CC(=O)N1CCCCC1	CC(=O)N1[CH]CCCC1 + [H]	392
ethynyl	C#CC1CCN(C(C)=O)CC1	C#CC1C[CH]N(C(C)=O)CC1 + [H]	392
trifluoromethyl	CC(=O)N1CCC(C(F)(F)F)CC1	CC(=O)N1[CH]CC(C(F)(F)F)CC1 + [H]	393
nitro	CC(=O)N1CCC([N+](=O)[O-])CC1	CC(=O)N1[CH]CC([N+](=O)[O-])CC1 + [H]	393
chloro	CC(=O)N1CCC(Cl)CC1	CC(=O)N1[CH]CC(Cl)CC1 + [H]	393
fluoro	CC(=O)N1CCC(F)CC1	CC(=O)N1[CH]CC(F)CC1 + [H]	395
aminomethyl	CC(=O)N1CCC(CN)CC1	CC(=O)N1[CH]CC(CN)CC1 + [H]	396
cyclopropyl	CC(=O)N1CCC(C2CC2)CC1	CC(=O)N1[CH]CC(C2CC2)CC1 + [H]	397